## Isomers of C9H15Br (calculated, gas phase, 298.15 K, ±1.9 kJ/mol)

isomer: ΔH relative to the lowest isomer listed (kJ/mol)
CC#C[C@@H](Br)CCC(C)C: 0
C#CCCC[C@@H](Br)C(C)C: 2